Conformers of CS(=O)(=O)c1cccc(S(=O)(=O)NCC(=O)O)c1, calculated (isolated molecules, atoms numbered as in the SMILES, hydrogens last, machine-learned potential, ±0.4 kJ/mol)

conformer: shape, ΔE (kJ/mol)
1: C1-S2-C5-C6 -116°; C8-C9-S10-O11 -3°; C9-S10-N13-C14 52°; S10-N13-C14-C15 -86°; N13-C14-C15-O16 135°; hydrogen bond O17-H···O4 1.99 Å, 0.0
2: C1-S2-C5-C6 90°; C8-C9-S10-O11 8°; C9-S10-N13-C14 61°; S10-N13-C14-C15 -97°; N13-C14-C15-O16 -10°, 4.0
3: C1-S2-C5-C6 96°; C8-C9-S10-O11 -17°; C9-S10-N13-C14 -62°; S10-N13-C14-C15 85°; N13-C14-C15-O16 -151°, 8.9
4: C1-S2-C5-C6 93°; C8-C9-S10-O11 -134°; C9-S10-N13-C14 -88°; S10-N13-C14-C15 -151°; N13-C14-C15-O16 8°, 11.2
5: C1-S2-C5-C6 -97°; C8-C9-S10-O11 32°; C9-S10-N13-C14 -91°; S10-N13-C14-C15 -85°; N13-C14-C15-O16 -17°, 11.9